Bonds broken and formed (computed, gas phase, 298.15 K, bond dissociation enthalpies in kcal/mol, machine-learned potential, ±0.6 kcal/mol)

N#CCC(C[SiH3])C(=O)O + chlorine (ClCl) → hydrogen chloride (Cl) + N#CCC(C(=O)O)C([SiH3])Cl
Broken: H-C in N#CCC(C[SiH3])C(=O)O 98.4, Cl-Cl in chlorine (ClCl) 57.8
Formed: H-Cl in hydrogen chloride (Cl) 103.0, C-Cl in N#CCC(C(=O)O)C([SiH3])Cl 78.9
ΔH = 156.2 - 181.9 = -25.7 kcal/mol

N#CCCC(C(=O)O)C(=O)O + chloromethane (CCl) → acetic acid (CC(=O)O) + N#CCCC(Cl)C(=O)O
Broken: C-C in N#CCCC(C(=O)O)C(=O)O 83.0, C-Cl in chloromethane (CCl) 83.6
Formed: C-C in acetic acid (CC(=O)O) 93.8, C-Cl in N#CCCC(Cl)C(=O)O 74.8
ΔH = 166.6 - 168.6 = -2.0 kcal/mol

N#CCCC(CCO)C(=O)O + chloromethane (CCl) → CCCC#N + O=C(O)C(Cl)CCO
Broken: C-C in N#CCCC(CCO)C(=O)O 82.5, C-Cl in chloromethane (CCl) 83.6
Formed: C-C in CCCC#N 91.3, C-Cl in O=C(O)C(Cl)CCO 74.1
ΔH = 166.1 - 165.4 = 0.7 kcal/mol